Interaction energies of N#CCCCl and dimethylamine, CNC, Cl···N, computed (isolated molecules, molecules kept rigid in the shapes that they have in contact, zero with the same shapes far apart, from a machine-learned potential, ±0.004 eV)

distance (Å)  interaction energy (eV)
3.31          -0.201
3.51          -0.273
3.71          -0.290
3.91          -0.280
4.11          -0.255
4.41          -0.211
4.71          -0.168
5.21          -0.111
5.71          -0.073
6.71          -0.034
7.71          -0.018
9.71          -0.006